Enthalpies of isomers of C8H14N2S2 (calculated, gas phase, 298.15 K, machine-learned potential, ±0.2 kcal/mol)

isomer	enthalpy above the lowest of these (kcal/mol)
C1C[C@]23CCS[C@@H]2SCN[C@H]3N1	27.6
C1C[C@]23CCS[C@H]2SCN[C@H]3N1	3.1
C1C[C@]23CCS[C@@H]2SCN[C@@H]3N1	3.9
C1C[C@]23CCS[C@H]2SCN[C@@H]3N1	0.0